**Conformers (calculated, gas phase, atoms numbered as in the SMILES, hydrogens last, machine-learned potential, ±0.1 kcal/mol)**

**O=[N+]([O-])CC(O)=S**

| conformer | shape | energy above the lowest (kcal/mol) |
| --- | --- | --- |
| 1 | O1-N2-C4-C5 -59°; N2-C4-C5-O6 -44°; C4-C5-O6-H10 -179° | 0.00 |
| 2 | O1-N2-C4-C5 -132°; N2-C4-C5-O6 -39°; C4-C5-O6-H10 8°; hydrogen bond O6-H···O3 1.78 Å | 0.96 |

10
O=[N+]([O-])CC(O)=S conformer 1, 0.00 kcal/mol
O -1.187 -1.653 0.306
N -0.496 -0.927 1.001
O 0.057 -1.241 2.040
C -0.338 0.485 0.529
C 0.267 0.520 -0.847
O 1.277 -0.345 -0.937
S -0.205 1.531 -2.018
H -1.327 0.928 0.515
H 0.311 0.985 1.242
H 1.640 -0.283 -1.831

10
O=[N+]([O-])CC(O)=S conformer 2, 0.96 kcal/mol
O -0.868 0.908 2.021
N -0.875 0.504 0.881
O -1.705 0.822 0.026
C 0.179 -0.484 0.479
C 0.888 -0.153 -0.824
O 0.143 0.346 -1.798
S 2.458 -0.506 -0.992
H 0.884 -0.540 1.296
H -0.353 -1.428 0.363
H -0.751 0.532 -1.452

**CC(C)c1[nH]cc(S(N)(=O)=O)c1NS(=O)(=O)C1CCCC1**

| conformer | shape | energy above the lowest (kcal/mol) |
| --- | --- | --- |
| 1 | C1-C2-C4-N5 66°; C6-C7-S8-N9 -99°; C7-S8-N9-H31 -58°; C7-C12-N13-S14 -95°; C12-N13-S14-O15 -58°; hydrogen bond N9-H···O16 1.99 Å; hydrogen bond N13-H···O10 2.10 Å | 0.00 |
| 2 | C1-C2-C4-N5 -55°; C6-C7-S8-N9 129°; C7-S8-N9-H31 -85°; C7-C12-N13-S14 -111°; C12-N13-S14-O15 -55° | 2.71 |
| 3 | C1-C2-C4-N5 -77°; C6-C7-S8-N9 90°; C7-S8-N9-H31 73°; C7-C12-N13-S14 91°; C12-N13-S14-O15 -64°; hydrogen bond N9-H···O15 2.01 Å; hydrogen bond N13-H···O11 2.02 Å | 3.30 |
| 4 | C1-C2-C4-N5 -54°; C6-C7-S8-N9 -105°; C7-S8-N9-H31 -143°; C7-C12-N13-S14 -112°; C12-N13-S14-O15 174°; hydrogen bond N13-H···O10 2.26 Å | 4.05 |
| 5 | C1-C2-C4-N5 72°; C6-C7-S8-N9 -99°; C7-S8-N9-H31 -52°; C7-C12-N13-S14 -97°; C12-N13-S14-O15 -86°; hydrogen bond N9-H···O16 2.01 Å | 4.60 |